## Computed vibrations (isolated molecules, harmonic)

### Cc1cccc(C(C)(C)NN)c1, C10H16N2

Harmonic vibrations (cm^-1): 26, 34, 89, 154, 185, 212, 239, 246, 310, 312, 325, 339, 369, 394, 443, 475, 509, 533, 554, 616, 697, 720, 786, 801, 853, 901, 918, 925, 952, 960, 990, 995, 1017, 1019, 1027, 1065, 1112, 1134, 1150, 1195, 1222, 1233, 1250, 1292, 1313, 1329, 1349, 1398, 1415, 1418, 1454, 1484, 1493, 1497, 1502, 1505, 1515, 1524, 1530, 1634, 1655, 1678, 3038, 3039, 3043, 3106, 3114, 3119, 3127, 3128, 3132, 3154, 3174, 3191, 3211, 3427, 3523, 3570
Zero-point energy: 648.2 kJ/mol
Entropy at 298.15 K (vibrations below 60 cm^-1 counted as 60): 455.9 J/(mol K)
Rotational constants (GHz): 1.488, 0.650, 0.584

### C[Si](C)(C)c1c[nH]c(N)c1N, C7H15N3Si

Harmonic vibrations (cm^-1): 34, 72, 99, 147, 155, 166, 167, 182, 186, 198, 214, 240, 258, 274, 291, 329, 394, 459, 508, 632, 643, 671, 673, 692, 699, 700, 747, 751, 772, 774, 827, 859, 862, 866, 877, 1006, 1080, 1156, 1214, 1232, 1247, 1283, 1284, 1291, 1349, 1390, 1458, 1460, 1462, 1470, 1470, 1478, 1510, 1538, 1627, 1658, 1689, 3024, 3024, 3026, 3103, 3105, 3109, 3110, 3112, 3112, 3256, 3502, 3509, 3583, 3588, 3683
Zero-point energy: 571.9 kJ/mol
Entropy at 298.15 K (vibrations below 60 cm^-1 counted as 60): 493.9 J/(mol K)
Rotational constants (GHz): 1.644, 0.615, 0.522

### NCc1cnnn1/C=C/[C@@H](F)[C@H](Cl)Oc1nsc(F)c1N, C10H11ClF2N6OS

Harmonic vibrations (cm^-1): 10, 19, 27, 40, 60, 74, 96, 107, 113, 147, 155, 167, 198, 228, 232, 248, 265, 280, 300, 310, 318, 330, 367, 422, 426, 492, 498, 533, 544, 558, 601, 651, 686, 698, 706, 728, 741, 763, 807, 835, 841, 860, 862, 866, 915, 976, 986, 989, 997, 1038, 1062, 1108, 1127, 1129, 1141, 1156, 1186, 1242, 1262, 1273, 1283, 1301, 1302, 1311, 1345, 1354, 1363, 1371, 1400, 1429, 1489, 1508, 1520, 1520, 1604, 1649, 1660, 1702, 1741, 3018, 3067, 3073, 3136, 3213, 3246, 3273, 3505, 3547, 3595, 3650
Zero-point energy: 598.0 kJ/mol
Entropy at 298.15 K (vibrations below 60 cm^-1 counted as 60): 626.8 J/(mol K)
Rotational constants (GHz): 0.400, 0.128, 0.115

### NCc1cnnn1/C=C\[C@@H](F)[C@H](Cl)Oc1nsc(F)c1N, C10H11ClF2N6OS

Harmonic vibrations (cm^-1): 17, 19, 29, 46, 62, 89, 94, 108, 134, 152, 163, 175, 206, 223, 228, 248, 262, 285, 294, 310, 326, 372, 407, 426, 435, 479, 530, 545, 548, 616, 637, 641, 668, 688, 699, 708, 720, 739, 775, 804, 811, 847, 867, 871, 967, 979, 990, 992, 999, 1059, 1070, 1084, 1122, 1132, 1140, 1158, 1188, 1222, 1242, 1289, 1294, 1300, 1301, 1309, 1321, 1350, 1353, 1391, 1428, 1429, 1491, 1507, 1518, 1521, 1604, 1648, 1660, 1702, 1728, 3022, 3072, 3104, 3150, 3203, 3223, 3274, 3505, 3550, 3594, 3653
Zero-point energy: 599.0 kJ/mol
Entropy at 298.15 K (vibrations below 60 cm^-1 counted as 60): 620.2 J/(mol K)
Rotational constants (GHz): 0.477, 0.124, 0.112

### C=C[C@@H](N/C=C/C(C)(C)C)C1CCC1, C13H23N

Harmonic vibrations (cm^-1): 31, 36, 73, 80, 84, 109, 143, 155, 206, 232, 242, 270, 291, 310, 327, 334, 348, 393, 404, 440, 453, 477, 496, 545, 628, 643, 704, 787, 793, 826, 835, 905, 917, 935, 940, 940, 950, 958, 964, 970, 973, 994, 1019, 1036, 1050, 1055, 1075, 1120, 1151, 1188, 1205, 1209, 1236, 1243, 1254, 1259, 1264, 1274, 1293, 1302, 1309, 1313, 1342, 1346, 1360, 1390, 1394, 1399, 1424, 1456, 1482, 1485, 1490, 1490, 1494, 1508, 1509, 1510, 1517, 1526, 1690, 1720, 2948, 3020, 3022, 3028, 3047, 3050, 3060, 3070, 3094, 3098, 3102, 3104, 3107, 3108, 3109, 3122, 3135, 3137, 3156, 3164, 3181, 3233, 3588
Zero-point energy: 880.5 kJ/mol
Entropy at 298.15 K (vibrations below 60 cm^-1 counted as 60): 531.8 J/(mol K)
Rotational constants (GHz): 1.289, 0.303, 0.277

### C=C[C@@H](N/C=C\C(C)(C)C)C1CCC1, C13H23N

Harmonic vibrations (cm^-1): 30, 37, 59, 73, 84, 109, 148, 152, 205, 209, 231, 265, 278, 290, 302, 332, 379, 384, 404, 410, 448, 492, 561, 629, 640, 682, 726, 735, 782, 796, 828, 908, 914, 931, 939, 942, 943, 950, 961, 965, 967, 994, 1021, 1045, 1052, 1061, 1074, 1122, 1159, 1176, 1196, 1209, 1237, 1244, 1252, 1259, 1263, 1273, 1282, 1292, 1305, 1312, 1321, 1344, 1385, 1399, 1402, 1413, 1439, 1458, 1482, 1483, 1484, 1488, 1490, 1491, 1509, 1513, 1517, 1527, 1692, 1705, 2950, 3023, 3024, 3029, 3043, 3052, 3059, 3070, 3094, 3100, 3103, 3106, 3106, 3110, 3114, 3121, 3134, 3141, 3153, 3160, 3182, 3236, 3590
Zero-point energy: 880.4 kJ/mol
Entropy at 298.15 K (vibrations below 60 cm^-1 counted as 60): 535.3 J/(mol K)
Rotational constants (GHz): 1.054, 0.352, 0.287